# Isomers of C6H12ClNO, computed (gas phase, 298.15 K, machine-learned potential, ±0.8 kJ/mol)

isomer,ΔH relative to the lowest isomer listed (kJ/mol)
ON[C@H]1CCC[C@H](Cl)C1,1.3
ON[C@H]1CCC[C@@H](Cl)C1,0.0